Calculated conformers (gas phase, atoms numbered as in the SMILES, hydrogens last, machine-learned potential, ±0.1 kcal/mol):

CC(C)(C)[C@H](Br)CCCO

conformer: shape, energy above the lowest (kcal/mol)
1: C1-C2-C5-Br6 -176°; C2-C5-C7-C8 -175°; C5-C7-C8-C9 53°; C7-C8-C9-O10 52°; C8-C9-O10-H27 176°, 0.00
2: C1-C2-C5-Br6 -172°; C2-C5-C7-C8 -166°; C5-C7-C8-C9 178°; C7-C8-C9-O10 -60°; C8-C9-O10-H27 -180°, 0.18
3: C1-C2-C5-Br6 -55°; C2-C5-C7-C8 -166°; C5-C7-C8-C9 176°; C7-C8-C9-O10 -59°; C8-C9-O10-H27 -68°, 0.55
4: C1-C2-C5-Br6 -56°; C2-C5-C7-C8 -168°; C5-C7-C8-C9 174°; C7-C8-C9-O10 62°; C8-C9-O10-H27 179°, 0.92
5: C1-C2-C5-Br6 -55°; C2-C5-C7-C8 -166°; C5-C7-C8-C9 -180°; C7-C8-C9-O10 -177°; C8-C9-O10-H27 -178°, 1.25

CS(=O)(=O)COC(=O)COS(=O)(=O)O

1: C1-S2-C5-O6 79°; S2-C5-O6-C7 -93°; C5-O6-C7-O8 -5°; O6-C7-C9-O10 -26°; C7-C9-O10-S11 -88°; hydrogen bond O14-H···O3 1.80 Å, 0.00
2: C1-S2-C5-O6 -56°; S2-C5-O6-C7 -91°; C5-O6-C7-O8 -8°; O6-C7-C9-O10 -126°; C7-C9-O10-S11 69°; hydrogen bond O14-H···O4 1.70 Å, 0.48
3: C1-S2-C5-O6 -63°; S2-C5-O6-C7 -160°; C5-O6-C7-O8 -12°; O6-C7-C9-O10 -22°; C7-C9-O10-S11 -71°; hydrogen bond O14-H···O3 1.72 Å, 0.77
4: C1-S2-C5-O6 -66°; S2-C5-O6-C7 97°; C5-O6-C7-O8 4°; O6-C7-C9-O10 176°; C7-C9-O10-S11 -66°; hydrogen bond O14-H···O8 1.83 Å, 1.33
5: C1-S2-C5-O6 -69°; S2-C5-O6-C7 -155°; C5-O6-C7-O8 -21°; O6-C7-C9-O10 -99°; C7-C9-O10-S11 49°; hydrogen bond O14-H···O4 1.73 Å, 4.44

O=[N+]([O-])c1ccc(-c2ccc(S)o2)cc1

1: O1-N2-C4-C5 0°; C6-C7-C8-C9 5°; C10-C11-S12-H20 111°, 0.00
2: O1-N2-C4-C5 1°; C6-C7-C8-C9 0°; C10-C11-S12-H20 0°, 1.56

C=C(/C=C\c1ccc(Cl)cc1)[Si](C)(C)C

1: C1-C2-C3-C4 60°; C3-C4-C5-C6 35°; C1-C2-Si12-C13 -117°, 0.00
2: C1-C2-C3-C4 128°; C3-C4-C5-C6 -31°; C1-C2-Si12-C13 65°, 0.02
3: C1-C2-C3-C4 -62°; C3-C4-C5-C6 -30°; C1-C2-Si12-C13 -126°, 0.02
4: C1-C2-C3-C4 -56°; C3-C4-C5-C6 -38°; C1-C2-Si12-C13 -124°, 0.04

CS(=O)(=O)[C@]12NC[C@H](/C=N/O)[C@]1(C/C=N/O)C[C@H]1CCNCC[C@H]12

1: C1-S2-C5-N6 -173°; C7-C8-C9-N10 -168°; C9-N10-O11-H33 179°; C8-C12-C13-C14 52°; C12-C13-C14-N15 -104°, 0.00
2: C1-S2-C5-N6 -61°; C7-C8-C9-N10 117°; C9-N10-O11-H33 180°; C8-C12-C13-C14 -68°; C12-C13-C14-N15 119°, 0.17
3: C1-S2-C5-N6 -60°; C7-C8-C9-N10 -169°; C9-N10-O11-H33 -177°; C8-C12-C13-C14 -77°; C12-C13-C14-N15 -129°, 0.63
4: C1-S2-C5-N6 -61°; C7-C8-C9-N10 123°; C9-N10-O11-H33 179°; C8-C12-C13-C14 54°; C12-C13-C14-N15 -98°, 1.97
5: C1-S2-C5-N6 134°; C7-C8-C9-N10 15°; C9-N10-O11-H33 178°; C8-C12-C13-C14 54°; C12-C13-C14-N15 -105°, 2.74

CS(=O)(=O)[C@]12NC[C@H](/C=N/O)[C@]1(C/C=N/O)C[C@H]1CCNCC[C@@H]12

1: C1-S2-C5-N6 -45°; C7-C8-C9-N10 -178°; C9-N10-O11-H33 -178°; C8-C12-C13-C14 -76°; C12-C13-C14-N15 -130°, 0.00
2: C1-S2-C5-N6 -175°; C7-C8-C9-N10 125°; C9-N10-O11-H33 179°; C8-C12-C13-C14 -72°; C12-C13-C14-N15 -122°, 0.85
3: C1-S2-C5-N6 -49°; C7-C8-C9-N10 -173°; C9-N10-O11-H33 -178°; C8-C12-C13-C14 57°; C12-C13-C14-N15 -100°, 1.07
4: C1-S2-C5-N6 -178°; C7-C8-C9-N10 -167°; C9-N10-O11-H33 179°; C8-C12-C13-C14 -74°; C12-C13-C14-N15 -121°, 1.93
5: C1-S2-C5-N6 69°; C7-C8-C9-N10 31°; C9-N10-O11-H33 -179°; C8-C12-C13-C14 -73°; C12-C13-C14-N15 -120°; hydrogen bond N6-H···O4 2.29 Å, 2.73